Computed geometry and vibrations of CCC(=O)C(=O)c1ccc(C(F)(F)F)cc1, C11H9F3O2 (isolated molecules, Å, at the energy minimum)

25
C11H9F3O2
C 0.675 0.863 3.348
O 0.311 2.367 0.948
H 1.031 -0.998 4.385
C -0.359 1.299 -1.538
H -0.414 0.876 3.457
C 0.387 1.163 0.808
H 0.974 1.912 3.374
F -0.301 -1.407 -4.962
C -1.339 -1.259 -4.127
C 1.341 0.044 4.437
H 2.423 0.069 4.332
C -0.144 -0.900 -0.559
H -0.683 -2.539 -1.836
H 1.079 0.435 5.418
C -0.029 0.486 -0.450
F -2.238 -0.497 -4.757
C 0.977 0.348 1.969
H 0.118 -1.537 0.271
O 1.687 -0.605 1.740
C -0.908 -0.650 -2.824
H -0.273 2.370 -1.431
C -0.793 0.735 -2.725
C -0.588 -1.467 -1.748
F -1.883 -2.468 -3.962
H -1.049 1.360 -3.568

Frequencies (harmonic, cm-1): 9, 23, 43, 63, 67, 112, 167, 187, 207, 214, 254, 304, 330, 352, 390, 408, 412, 486, 498, 581, 597, 600, 641, 679, 687, 734, 762, 794, 817, 859, 870, 894, 989, 1006, 1010, 1037, 1083, 1090, 1098, 1130, 1150, 1184, 1208, 1212, 1275, 1302, 1336, 1342, 1359, 1395, 1425, 1441, 1458, 1503, 1509, 1551, 1624, 1665, 1725, 1764, 3037, 3057, 3085, 3136, 3138, 3205, 3214, 3218, 3234
Zero-point energy: 113.3 kcal/mol
Entropy at 298.15 K (vibrations below 60 cm^-1 counted as 60): 517.6 J/(mol K)
Rotational constants (GHz): 1.537, 0.210, 0.194